# Conformers (calculated, gas phase, atoms numbered as in the SMILES, hydrogens last, ±0.1 kcal/mol)

## COC(=O)/C=C/c1nnnn1CC[C@@]12CCCC[C@@H]1OCC2

conformer: shape, energy above the lowest (kcal/mol)
1: C1-O2-C3-O4 0°; O2-C3-C5-C6 -178°; C5-C6-C7-N8 -1°; N10-N11-C12-C13 95°; N11-C12-C13-C14 171°; C13 on C14 axial; C22 on C14 equatorial; O20 on C19 axial, 0.00
2: C1-O2-C3-O4 0°; O2-C3-C5-C6 -180°; C5-C6-C7-N8 1°; N10-N11-C12-C13 52°; N11-C12-C13-C14 81°; C13 on C14 equatorial; C22 on C14 axial; O20 on C19 equatorial, 1.01
3: C1-O2-C3-O4 0°; O2-C3-C5-C6 179°; C5-C6-C7-N8 8°; N10-N11-C12-C13 -115°; N11-C12-C13-C14 83°; C13 on C14 axial; C22 on C14 equatorial; O20 on C19 axial, 1.54
4: C1-O2-C3-O4 0°; O2-C3-C5-C6 -177°; C5-C6-C7-N8 -6°; N10-N11-C12-C13 62°; N11-C12-C13-C14 66°; C13 on C14 equatorial; C22 on C14 axial; O20 on C19 equatorial, 1.87
5: C1-O2-C3-O4 1°; O2-C3-C5-C6 1°; C5-C6-C7-N8 -2°; N10-N11-C12-C13 88°; N11-C12-C13-C14 -178°; C13 on C14 equatorial; C22 on C14 axial; O20 on C19 equatorial, 2.10

## COC(=O)/C=C\c1nnnn1CC[C@@]12CCCC[C@@H]1OCC2

1: C1-O2-C3-O4 -1°; O2-C3-C5-C6 -172°; C5-C6-C7-N8 125°; N10-N11-C12-C13 53°; N11-C12-C13-C14 83°; C13 on C14 axial; C22 on C14 equatorial; O20 on C19 axial, 0.00
2: C1-O2-C3-O4 -8°; O2-C3-C5-C6 -48°; C5-C6-C7-N8 -40°; N10-N11-C12-C13 58°; N11-C12-C13-C14 59°; C13 on C14 axial; C22 on C14 equatorial; O20 on C19 axial, 0.03
3: C1-O2-C3-O4 4°; O2-C3-C5-C6 133°; C5-C6-C7-N8 -44°; N10-N11-C12-C13 58°; N11-C12-C13-C14 60°; C13 on C14 axial; C22 on C14 equatorial; O20 on C19 axial, 0.22
4: C1-O2-C3-O4 10°; O2-C3-C5-C6 58°; C5-C6-C7-N8 26°; N10-N11-C12-C13 83°; N11-C12-C13-C14 -178°; C13 on C14 equatorial; C22 on C14 axial; O20 on C19 equatorial, 2.72

## COC(=O)/C=C\c1nnnn1CC[C@@]12CCCC[C@H]1OCC2

1: C1-O2-C3-O4 4°; O2-C3-C5-C6 162°; C5-C6-C7-N8 140°; N10-N11-C12-C13 50°; N11-C12-C13-C14 -173°; C13 on C14 axial; C22 on C14 equatorial; O20 on C19 equatorial, 0.00
2: C1-O2-C3-O4 -1°; O2-C3-C5-C6 -173°; C5-C6-C7-N8 121°; N10-N11-C12-C13 116°; N11-C12-C13-C14 -87°; C13 on C14 axial; C22 on C14 equatorial; O20 on C19 equatorial, 1.25
3: C1-O2-C3-O4 -5°; O2-C3-C5-C6 -123°; C5-C6-C7-N8 36°; N10-N11-C12-C13 -104°; N11-C12-C13-C14 62°; C13 on C14 axial; C22 on C14 equatorial; O20 on C19 equatorial, 1.29
4: C1-O2-C3-O4 10°; O2-C3-C5-C6 57°; C5-C6-C7-N8 29°; N10-N11-C12-C13 -92°; N11-C12-C13-C14 -174°; C13 on C14 axial; C22 on C14 equatorial; O20 on C19 equatorial, 2.59
5: C1-O2-C3-O4 10°; O2-C3-C5-C6 55°; C5-C6-C7-N8 31°; N10-N11-C12-C13 93°; N11-C12-C13-C14 174°; C13 on C14 axial; C22 on C14 equatorial; O20 on C19 equatorial, 2.63

## OCCN[C@@H](O)Cc1nnc(CCO)s1

1: H16-O1-C2-C3 -43°; O1-C2-C3-N4 58°; C2-C3-N4-C5 -166°; C3-N4-C5-O6 171°; N4-C5-O6-H23 -43°; hydrogen bond O1-H···N4 2.29 Å; hydrogen bond O14-H···N10 2.10 Å, 0.00
2: H16-O1-C2-C3 -175°; O1-C2-C3-N4 63°; C2-C3-N4-C5 -179°; C3-N4-C5-O6 63°; N4-C5-O6-H23 -177°; hydrogen bond O6-H···N9 2.06 Å; hydrogen bond O14-H···N10 2.13 Å, 0.21
3: H16-O1-C2-C3 -18°; O1-C2-C3-N4 -66°; C2-C3-N4-C5 57°; C3-N4-C5-O6 46°; N4-C5-O6-H23 75°; hydrogen bond O1-H···O6 2.07 Å; hydrogen bond O6-H···N9 1.98 Å; hydrogen bond O14-H···N10 2.13 Å, 2.74
4: H16-O1-C2-C3 42°; O1-C2-C3-N4 -57°; C2-C3-N4-C5 171°; C3-N4-C5-O6 166°; N4-C5-O6-H23 74°; hydrogen bond O1-H···N4 2.24 Å; hydrogen bond O6-H···N9 2.06 Å, 2.91
5: H16-O1-C2-C3 67°; O1-C2-C3-N4 -74°; C2-C3-N4-C5 75°; C3-N4-C5-O6 -84°; N4-C5-O6-H23 -49°; hydrogen bond O1-H···O6 1.92 Å, 3.37

## c1nnc2cc(NC[C@@H]3CCCCCS3)cnc2n1

1: C5-C6-N7-C8 19°; C6-N7-C8-C9 68°; N7-C8-C9-C10 -168°, 0.00
2: C5-C6-N7-C8 18°; C6-N7-C8-C9 69°; N7-C8-C9-C10 -168°, 0.83
3: C5-C6-N7-C8 -14°; C6-N7-C8-C9 180°; N7-C8-C9-C10 -175°, 0.88
4: C5-C6-N7-C8 18°; C6-N7-C8-C9 71°; N7-C8-C9-C10 -172°, 1.06
5: C5-C6-N7-C8 159°; C6-N7-C8-C9 -175°; N7-C8-C9-C10 -171°, 2.16

## NCCOC(=O)/C=C\CCO

1: H12-N1-C2-C3 -59°; N1-C2-C3-O4 179°; C2-C3-O4-C5 178°; C3-O4-C5-O6 0°; O4-C5-C7-C8 -162°; hydrogen bond O11-H···O6 1.99 Å, 0.00
2: H12-N1-C2-C3 -63°; N1-C2-C3-O4 64°; C2-C3-O4-C5 178°; C3-O4-C5-O6 -1°; O4-C5-C7-C8 175°, 1.38
3: H12-N1-C2-C3 -178°; N1-C2-C3-O4 -64°; C2-C3-O4-C5 178°; C3-O4-C5-O6 2°; O4-C5-C7-C8 169°, 1.43
4: H12-N1-C2-C3 60°; N1-C2-C3-O4 62°; C2-C3-O4-C5 -175°; C3-O4-C5-O6 0°; O4-C5-C7-C8 -176°, 1.75
5: H12-N1-C2-C3 -56°; N1-C2-C3-O4 62°; C2-C3-O4-C5 -178°; C3-O4-C5-O6 0°; O4-C5-C7-C8 170°, 1.83